## Calculated conformers (gas phase, atoms numbered as in the SMILES, hydrogens last, machine-learned potential, ±0.1 kcal/mol)

### CC(C)(C)N1CC[C@H](Cl)[C@H]([C@@H](O)[C@@H]2O[C@H]3C[C@@H]3CS2)C1

conformer	shape	energy above the lowest (kcal/mol)
1	C1-C2-N5-C6 -177°; C8-C10-C11-O12 56°; C10-C11-O12-H37 172°; C10-C11-C13-O14 -53°	0.00
2	C1-C2-N5-C6 -178°; C8-C10-C11-O12 50°; C10-C11-O12-H37 79°; C10-C11-C13-O14 -65°; hydrogen bond O12-H···O14 2.24 Å	0.53
3	C1-C2-N5-C6 -54°; C8-C10-C11-O12 56°; C10-C11-O12-H37 164°; C10-C11-C13-O14 -149°; hydrogen bond O12-H···O14 1.98 Å	1.19
4	C1-C2-N5-C6 179°; C8-C10-C11-O12 44°; C10-C11-O12-H37 -80°; C10-C11-C13-O14 80°	1.20
5	C1-C2-N5-C6 -179°; C8-C10-C11-O12 49°; C10-C11-O12-H37 -97°; C10-C11-C13-O14 -45°; C2 on N5 equatorial; Cl9 on C8 axial; C11 on C10 equatorial; C11 on C13 axial; C16 on C15 equatorial; C16 on C17 equatorial	2.14

### CC(=O)NC/C(O)=C/CC#N

conformer	shape	energy above the lowest (kcal/mol)
1	C1-C2-N4-C5 -175°; C2-N4-C5-C6 -77°; N4-C5-C6-O7 65°; C5-C6-O7-H18 -5°; C6-C8-C9-C10 -128°; hydrogen bond O7-H···O3 1.78 Å	0.00
2	C1-C2-N4-C5 -177°; C2-N4-C5-C6 -76°; N4-C5-C6-O7 66°; C5-C6-O7-H18 -6°; C6-C8-C9-C10 -120°; hydrogen bond O7-H···O3 1.79 Å	0.03
3	C1-C2-N4-C5 175°; C2-N4-C5-C6 77°; N4-C5-C6-O7 -64°; C5-C6-O7-H18 4°; C6-C8-C9-C10 -130°; hydrogen bond O7-H···O3 1.79 Å	0.67
4	C1-C2-N4-C5 173°; C2-N4-C5-C6 -87°; N4-C5-C6-O7 -69°; C5-C6-O7-H18 176°; C6-C8-C9-C10 2°; hydrogen bond O7-H···N11 2.21 Å	4.92
5	C1-C2-N4-C5 175°; C2-N4-C5-C6 -92°; N4-C5-C6-O7 -67°; C5-C6-O7-H18 173°; C6-C8-C9-C10 11°; hydrogen bond O7-H···N11 2.21 Å	4.95

### CC(=O)NC/C(O)=C\CC#N

conformer	shape	energy above the lowest (kcal/mol)
1	C1-C2-N4-C5 -179°; C2-N4-C5-C6 -74°; N4-C5-C6-O7 77°; C5-C6-O7-H18 -17°; C6-C8-C9-C10 51°; hydrogen bond O7-H···O3 1.82 Å	0.00
2	C1-C2-N4-C5 179°; C2-N4-C5-C6 -74°; N4-C5-C6-O7 77°; C5-C6-O7-H18 -17°; C6-C8-C9-C10 51°; hydrogen bond O7-H···O3 1.82 Å	0.04
3	C1-C2-N4-C5 176°; C2-N4-C5-C6 78°; N4-C5-C6-O7 -65°; C5-C6-O7-H18 4°; C6-C8-C9-C10 102°; hydrogen bond O7-H···O3 1.81 Å	3.56
4	C1-C2-N4-C5 174°; C2-N4-C5-C6 -86°; N4-C5-C6-O7 -72°; C5-C6-O7-H18 176°; C6-C8-C9-C10 99°	4.53

### CC[C@]1(N(C)[C@H](O)C(=O)c2ccccc2)CC[C@H](C)[C@H](C(C)C)S1

conformer	shape	energy above the lowest (kcal/mol)
1	C1-C2-C3-N4 65°; C2-C3-N4-C5 -85°; C3-N4-C6-O7 -79°; N4-C6-O7-H34 -109°; N4-C6-C8-O9 112°; C2 on C3 equatorial; N4 on C3 axial; C19 on C18 axial; C21 on C20 equatorial; hydrogen bond O7-H···O9 1.94 Å	0.00
2	C1-C2-C3-N4 63°; C2-C3-N4-C5 -83°; C3-N4-C6-O7 -80°; N4-C6-O7-H34 -131°; N4-C6-C8-O9 133°; C2 on C3 equatorial; N4 on C3 axial; C19 on C18 axial; C21 on C20 equatorial; hydrogen bond O7-H···O9 1.92 Å	0.52
3	C1-C2-C3-N4 -49°; C2-C3-N4-C5 -69°; C3-N4-C6-O7 67°; N4-C6-O7-H34 -140°; N4-C6-C8-O9 136°; C2 on C3 equatorial; N4 on C3 axial; C19 on C18 axial; C21 on C20 equatorial; hydrogen bond O7-H···O9 1.92 Å	2.70
4	C1-C2-C3-N4 171°; C2-C3-N4-C5 -80°; C3-N4-C6-O7 66°; N4-C6-O7-H34 -146°; N4-C6-C8-O9 142°; hydrogen bond O7-H···O9 1.92 Å	7.59
5	C1-C2-C3-N4 68°; C2-C3-N4-C5 -163°; C3-N4-C6-O7 -87°; N4-C6-O7-H34 -93°; N4-C6-C8-O9 98°; C2 on C3 axial; N4 on C3 equatorial; C19 on C18 equatorial; C21 on C20 axial; hydrogen bond O7-H···O9 2.01 Å	9.34

### CC[C@]1(N(C)[C@H](O)C(=O)c2ccccc2)CC[C@H](C)[C@@H](C(C)C)S1

conformer	shape	energy above the lowest (kcal/mol)
1	C1-C2-C3-N4 70°; C2-C3-N4-C5 39°; C3-N4-C6-O7 66°; N4-C6-O7-H34 -137°; N4-C6-C8-O9 135°; C2 on C3 axial; N4 on C3 equatorial; C19 on C18 equatorial; C21 on C20 equatorial; hydrogen bond O7-H···O9 1.93 Å	0.00
2	C1-C2-C3-N4 56°; C2-C3-N4-C5 57°; C3-N4-C6-O7 73°; N4-C6-O7-H34 41°; N4-C6-C8-O9 -74°; C2 on C3 axial; N4 on C3 equatorial; C19 on C18 equatorial; C21 on C20 equatorial	3.97
3	C1-C2-C3-N4 62°; C2-C3-N4-C5 -178°; C3-N4-C6-O7 -167°; N4-C6-O7-H34 56°; N4-C6-C8-O9 -110°; C2 on C3 axial; N4 on C3 equatorial; C19 on C18 equatorial; C21 on C20 equatorial	4.12
4	C1-C2-C3-N4 72°; C2-C3-N4-C5 -172°; C3-N4-C6-O7 58°; N4-C6-O7-H34 -50°; N4-C6-C8-O9 -52°; C2 on C3 axial; N4 on C3 equatorial; C19 on C18 equatorial; C21 on C20 equatorial	7.40

### CS[C@H](C)[P@](CBr)c1ccncn1

conformer	shape	energy above the lowest (kcal/mol)
1	C1-S2-C3-C4 54°; S2-C3-P5-C6 -69°; C3-P5-C6-Br7 -171°; C3-P5-C8-C9 -137°	0.00
2	C1-S2-C3-C4 -161°; S2-C3-P5-C6 -175°; C3-P5-C6-Br7 70°; C3-P5-C8-C9 -77°	0.30
3	C1-S2-C3-C4 -92°; S2-C3-P5-C6 -60°; C3-P5-C6-Br7 -48°; C3-P5-C8-C9 180°	0.56
4	C1-S2-C3-C4 -91°; S2-C3-P5-C6 -60°; C3-P5-C6-Br7 -46°; C3-P5-C8-C9 -6°	1.03
5	C1-S2-C3-C4 -75°; S2-C3-P5-C6 43°; C3-P5-C6-Br7 172°; C3-P5-C8-C9 129°	1.31